**Computed bond dissociation enthalpies of C#CC1C=CCCC1 (isolated molecules, 298.15 K, ±0.5 kcal/mol)**

bond	radicals formed	bond dissociation enthalpy (kcal/mol)
C-H	[C]#CC1C=CCCC1 + hydrogen atom, [H]	133.0
C-H	C#CC1[C]=CCCC1 + hydrogen atom, [H]	110.6
C-H	C#CC1C=[C]CCC1 + hydrogen atom, [H]	109.3
C-C	[C]#C + [CH]1C=CCCC1	108.2
C-H	C#CC1[CH]CCC=C1 + hydrogen atom, [H]	100.3
C-H	C#CC1C=CC[CH]C1 + hydrogen atom, [H]	98.8
C-H	C#CC1C=C[CH]CC1 + hydrogen atom, [H]	84.0
C-H	C#C[C]1C=CCCC1 + hydrogen atom, [H]	75.6